Relaxed molecules, calculated positions (Å). Atoms in no particular order

atom x y z
C1 -1.10 -0.89 -1.95
H2 1.99 2.28 0.22
S3 2.24 -0.62 2.01
H4 0.64 -1.58 -3.00
C5 0.84 -1.80 -0.87
O6 -0.19 3.53 -0.79
O7 -1.35 2.47 0.96
B8 -0.22 2.61 0.22
H9 1.58 -2.82 1.56
H10 -1.53 -0.95 1.40
C11 0.18 -1.44 -2.04
H12 -1.03 3.98 -0.88
H13 0.32 -1.99 2.49
H14 -2.71 -0.29 -0.68
S15 1.13 1.08 2.13
H16 1.02 0.88 -0.25
Cl17 -1.92 -0.42 -3.40
H18 -1.26 1.80 1.63
C19 1.08 1.73 0.44
H20 1.84 -2.21 -0.93
C21 -1.72 -0.72 -0.72
C22 -1.05 -1.09 0.43
C23 0.24 -1.62 0.38
C24 0.99 -1.91 1.64

Bonds of each atom but hydrogen, with their lengths:
C1: C11 1.40, Cl17 1.73, C21 1.39
S3: S15 2.03, C24 1.83
C5: C11 1.39, H20 1.08, C23 1.40
O6: B8 1.37, H12 0.96
O7: B8 1.36, H18 0.95
B8: O6 1.37, O7 1.36, C19 1.59
C11: C1 1.40, H4 1.07, C5 1.39
S15: S3 2.03, C19 1.81
Cl17: C1 1.73
C19: H2 1.09, B8 1.59, S15 1.81, H16 1.10
C21: C1 1.39, H14 1.08, C22 1.38
C22: H10 1.09, C21 1.38, C23 1.40
C23: C5 1.40, C22 1.40, C24 1.49
C24: S3 1.83, H9 1.09, H13 1.09, C23 1.49

Aromatic bonds: C1:C11, C1:C21, C5:C11, C5:C23, C21:C22, C22:C23

SMILES: OB(O)CSSCc1ccc(Cl)cc1

Atoms in the order of the SMILES: O6, B8, O7, C19, S15, S3, C24, C23, C22, C21, C1, Cl17, C11, C5

atom x y z
H1 -1.76 -0.02 -2.76
C2 1.12 -1.50 2.37
H3 2.67 -2.51 3.34
H4 -1.49 1.19 -4.05
C5 -1.13 0.80 -3.10
O6 0.01 1.74 1.75
H7 -0.13 0.39 -3.20
C8 0.15 0.66 1.20
H9 -0.74 2.44 -0.17
O10 -1.52 3.04 -2.37
O11 -0.12 -0.58 -0.84
C12 1.65 -2.69 3.01
C13 -0.24 0.48 -0.28
N14 -0.71 1.65 -0.81
H15 1.66 -3.53 2.31
C16 0.67 -0.51 1.85
H17 1.05 -2.96 3.87
C18 -1.15 1.92 -2.11

Bonds of each atom but hydrogen, with their lengths:
C2: C12 1.45, C16 1.21
C5: H1 1.09, H4 1.09, H7 1.09, C18 1.49
O6: C8 1.22
C8: O6 1.22, C13 1.54, C16 1.44
O10: C18 1.21
O11: C13 1.20
C12: C2 1.45, H3 1.09, H15 1.09, H17 1.08
C13: C8 1.54, O11 1.20, N14 1.37
N14: H9 1.02, C13 1.37, C18 1.40
C16: C2 1.21, C8 1.44
C18: C5 1.49, O10 1.21, N14 1.40

Double bonds: O6=C8, O10=C18, O11=C13
Triple bond: C2#C16

SMILES: CC#CC(=O)C(=O)NC(C)=O

Atoms in the order of the SMILES: C12, C2, C16, C8, O6, C13, O11, N14, C18, C5, O10